# Calculated bonds broken and formed (isolated molecules, 298.15 K, bond dissociation enthalpies in kcal/mol, machine-learned potential, ±0.5 kcal/mol)

CSC(O)C(=O)CBr + C → CO + CSCC(=O)CBr: ΔH 9.5 kcal/mol
  broken: O-C in CSC(O)C(=O)CBr 80.8, C-H in C 104.7
  formed: O-C in CO 91.8, C-H in CSCC(=O)CBr 84.2